Bond dissociation enthalpy by substituent (calculated, gas phase, 298.15 K, from a machine-learned potential, ±2 kJ/mol):

substituent: molecule; product; bond dissociation enthalpy (kJ/mol)
hydroxy: COC(=O)c1cccc(NCO)c1; COC(=O)c1cc[c]c(NCO)c1 + [H]; 469
tert-butyl: COC(=O)c1cccc(NCC(C)(C)C)c1; COC(=O)c1cc[c]c(NCC(C)(C)C)c1 + [H]; 470
cyano: COC(=O)c1cccc(NCC#N)c1; COC(=O)c1cc[c]c(NCC#N)c1 + [H]; 471
isopropyl: COC(=O)c1cccc(NCC(C)C)c1; COC(=O)c1cc[c]c(NCC(C)C)c1 + [H]; 471
ethyl: CCCNc1cccc(C(=O)OC)c1; CCCNc1[c]ccc(C(=O)OC)c1 + [H]; 472
methyl: CCNc1cccc(C(=O)OC)c1; CCNc1[c]ccc(C(=O)OC)c1 + [H]; 472
bromo: COC(=O)c1cccc(NCBr)c1; COC(=O)c1cc[c]c(NCBr)c1 + [H]; 473
dimethylamino: COC(=O)c1cccc(NCN(C)C)c1; COC(=O)c1cc[c]c(NCN(C)C)c1 + [H]; 473